**Bonds broken and formed, computed (isolated molecules, 298.15 K, bond dissociation enthalpies in kJ/mol, ±3 kJ/mol)**

CC(C)(C)c1c(O)cccc1C=O + ClCl → O=Cc1cccc(O)c1Cl + CC(C)(C)Cl; broken C-C in CC(C)(C)c1c(O)cccc1C=O 368.0, Cl-Cl in ClCl 242.0; formed C-Cl in O=Cc1cccc(O)c1Cl 407.8, C-Cl in CC(C)(C)Cl 357.3; ΔH 610.0 - 765.1 = -155.1 kJ/mol

C=CC(N)=O + BrBr → NBr + C=CC(=O)Br; broken N-C in C=CC(N)=O 410.8, Br-Br in BrBr 192.5; formed N-Br in NBr 217.8, C-Br in C=CC(=O)Br 287.2; ΔH 603.3 - 505.0 = 98.3 kJ/mol

CC(OS(C)(=O)=O)c1ccc(Cl)cc1 + C → Cc1ccc(Cl)cc1 + CCOS(C)(=O)=O; broken C-C in CC(OS(C)(=O)=O)c1ccc(Cl)cc1 431.7, C-H in C 438.0; formed C-C in Cc1ccc(Cl)cc1 434.6, C-H in CCOS(C)(=O)=O 410.6; ΔH 869.7 - 845.2 = 24.5 kJ/mol